Enthalpies of isomers of C6H3FN4O, calculated (isolated molecules, 298.15 K, machine-learned potential, ±0.01 eV):

| isomer | relative enthalpy (eV) |
| --- | --- |
| N#CO/N=C/c1cnnc(F)c1 | 0.000 |
| N#CO/N=C\c1cnnc(F)c1 | 0.106 |